Computed geometry and vibrations (isolated molecules, Å, at the energy minimum)

**NN[C@@H]1C[C@H]2OCC[C@@H]2S1, C6H12N2OS**

22
NN[C@@H]1C[C@H]2OCC[C@@H]2S1
H 1.319 -2.480 -0.085
S 0.233 -0.942 -1.631
C 0.180 1.982 -1.247
C 0.622 -0.791 1.114
H 1.165 3.376 0.155
C 0.695 0.611 -0.853
N -1.963 -2.219 0.277
C 0.300 2.718 0.118
H 1.783 0.647 -0.757
H -0.645 -3.543 -0.358
H 0.759 2.469 -2.027
N -0.655 -2.769 0.291
H -0.984 0.452 0.438
C 0.110 0.500 0.533
O 0.482 1.716 1.142
C 0.429 -1.864 0.012
H 0.098 -1.109 2.013
H -0.859 1.919 -1.567
H -0.596 3.300 0.335
H -2.020 -1.488 -0.430
H -2.134 -1.802 1.181
H 1.681 -0.682 1.348

Frequencies (harmonic, cm-1): 65, 112, 138, 214, 245, 275, 337, 360, 407, 461, 477, 547, 563, 672, 741, 763, 823, 834, 882, 923, 936, 956, 1000, 1014, 1060, 1098, 1102, 1125, 1163, 1170, 1201, 1217, 1232, 1251, 1265, 1290, 1301, 1322, 1348, 1367, 1380, 1388, 1426, 1498, 1505, 1515, 1531, 1677, 2972, 3044, 3053, 3066, 3072, 3101, 3108, 3127, 3136, 3418, 3548, 3565
Zero-point energy: 119.2 kcal/mol
Entropy at 298.15 K (vibrations below 60 cm^-1 counted as 60): 398.4 J/(mol K)
Rotational constants (GHz): 2.127, 0.850, 0.734

**C=CO[C@@H](/C=C/C(F)(F)F)C(=C)C, C9H11F3O**

24
C=CO[C@@H](/C=C/C(F)(F)F)C(=C)C
H 0.333 2.973 0.097
H -3.861 1.218 1.101
F 3.722 -1.447 0.696
C -2.811 1.061 0.918
C -2.380 -0.194 0.796
H -0.183 1.049 1.333
H 0.529 -2.337 0.660
O -1.111 -0.630 0.583
C -0.477 0.341 -2.038
H 0.146 2.996 -1.742
H -2.172 1.924 0.831
H -1.491 -0.057 -1.983
C 2.710 -2.318 0.723
C 1.374 -1.665 0.650
C 0.121 2.435 -0.818
C -0.094 0.353 0.491
H 2.095 0.301 0.575
C -0.158 1.132 -0.809
H -3.050 -1.038 0.866
H -0.395 0.964 -2.925
C 1.228 -0.347 0.586
H 0.198 -0.509 -2.139
F 2.837 -3.038 1.847
F 2.889 -3.167 -0.299

Frequencies (harmonic, cm-1): 28, 56, 64, 95, 109, 118, 156, 190, 219, 231, 256, 294, 374, 404, 412, 484, 527, 560, 577, 615, 636, 704, 714, 756, 806, 844, 876, 880, 923, 960, 990, 996, 998, 1021, 1039, 1074, 1109, 1174, 1177, 1239, 1293, 1302, 1313, 1326, 1343, 1360, 1372, 1415, 1448, 1454, 1485, 1499, 1681, 1705, 1740, 3017, 3038, 3103, 3136, 3139, 3184, 3193, 3209, 3222, 3230, 3280
Zero-point energy: 116.0 kcal/mol
Entropy at 298.15 K (vibrations below 60 cm^-1 counted as 60): 490.9 J/(mol K)
Rotational constants (GHz): 1.385, 0.389, 0.351

**Cc1ccc(F)c2c(CCO)[nH]c(NC(=O)N3CCCOC3)c12, C16H20FN3O3**

43
Cc1ccc(F)c2c(CCO)[nH]c(NC(=O)N3CCCOC3)c12
H 0.463 0.294 -2.864
F 1.451 -2.602 3.395
C 1.509 0.477 1.391
H 0.678 0.064 -1.106
C -0.386 -0.682 1.976
H -2.569 2.258 -2.505
C 0.400 1.134 0.871
C -1.695 -1.035 -3.053
H -1.640 0.603 0.910
C -1.909 1.434 -2.754
C 3.742 -0.153 1.951
H 0.490 3.167 0.490
C 0.998 -0.670 2.098
H -1.841 -1.456 -0.458
C 3.449 1.930 0.589
H -3.306 0.170 -3.798
C 1.926 -1.531 2.729
H -1.388 1.694 -3.683
N -0.945 1.272 -1.671
C -0.554 2.425 -1.015
H -3.298 -0.045 -2.043
C 3.258 -1.294 2.666
O -0.777 -1.050 -1.955
H -1.018 -2.331 3.136
H 3.944 -1.970 3.155
H -2.202 -1.995 -3.035
C -2.666 0.123 -2.916
N 0.306 2.274 0.061
C -1.432 -1.660 2.385
H 4.811 0.008 1.914
H -2.735 -3.152 1.547
H -2.275 -1.134 2.838
C -0.051 0.155 -1.902
C -1.952 -2.476 1.203
H 3.116 2.860 1.054
H -1.122 -0.953 -3.983
H -1.143 -3.076 0.783
H 4.537 1.923 0.593
C 2.915 0.735 1.322
H 3.107 1.951 -0.445
O -0.962 3.527 -1.331
N -0.709 0.430 1.254
O -2.521 -1.641 0.205

Frequencies (harmonic, cm-1): 26, 39, 58, 60, 73, 91, 117, 124, 135, 173, 178, 192, 208, 222, 234, 283, 296, 304, 307, 324, 349, 371, 393, 438, 448, 466, 471, 483, 529, 537, 559, 573, 589, 602, 620, 653, 673, 686, 702, 719, 762, 768, 782, 788, 826, 868, 881, 895, 906, 906, 933, 966, 987, 1000, 1025, 1046, 1061, 1066, 1076, 1084, 1112, 1129, 1131, 1140, 1197, 1208, 1214, 1234, 1237, 1256, 1268, 1280, 1285, 1314, 1329, 1343, 1363, 1372, 1381, 1398, 1404, 1408, 1412, 1419, 1434, 1438, 1448, 1453, 1459, 1480, 1485, 1489, 1505, 1506, 1510, 1510, 1525, 1535, 1546, 1610, 1613, 1693, 1746, 2969, 2998, 3010, 3032, 3033, 3043, 3054, 3093, 3093, 3107, 3118, 3125, 3128, 3149, 3164, 3178, 3213, 3591, 3622, 3673
Zero-point energy: 223.2 kcal/mol
Entropy at 298.15 K (vibrations below 60 cm^-1 counted as 60): 618.9 J/(mol K)
Rotational constants (GHz): 0.380, 0.217, 0.164

**O=C(O)Cc1ncccn1, C6H6N2O2**

16
O=C(O)Cc1ncccn1
H 2.684 -0.041 -1.047
H 1.054 0.882 1.629
H -0.869 -1.838 -2.639
O -1.385 0.680 3.363
C 1.620 -0.236 -1.058
C -0.668 0.760 2.404
O 0.654 0.916 2.522
C -0.416 0.094 -0.083
N 0.900 0.334 -0.091
H 1.617 -1.494 -2.809
C -0.336 -1.222 -1.927
H -2.220 0.303 1.021
H -1.364 1.807 0.714
N -1.070 -0.666 -0.963
C -1.236 0.756 0.988
C 1.036 -1.036 -2.024

Frequencies (harmonic, cm-1): 48, 76, 153, 236, 348, 387, 406, 462, 552, 632, 652, 711, 773, 816, 840, 870, 903, 967, 1008, 1016, 1020, 1096, 1116, 1189, 1209, 1263, 1276, 1314, 1357, 1454, 1458, 1474, 1488, 1615, 1631, 1837, 3044, 3165, 3184, 3191, 3228, 3458
Zero-point energy: 75.7 kcal/mol
Entropy at 298.15 K (vibrations below 60 cm^-1 counted as 60): 377.1 J/(mol K)
Rotational constants (GHz): 3.581, 0.855, 0.717

**CC(=O)CC(=O)c1ncnn1C(=O)Nc1cn(C#N)nc1O, C11H9N7O4**

31
CC(=O)CC(=O)c1ncnn1C(=O)Nc1cn(C#N)nc1O
H 1.435 4.105 -0.567
C 0.324 -2.173 -1.068
N -1.773 0.940 3.337
C 0.703 2.627 0.779
H -0.465 3.604 2.256
H -0.894 4.113 0.596
N 1.286 -3.712 -2.442
C -0.604 3.276 1.224
H 1.243 -5.204 -0.587
C -1.531 1.036 2.053
H 0.247 -0.588 -2.639
H -1.557 -0.800 4.585
N -1.102 -0.154 1.568
N 1.067 -2.523 -3.089
H 2.136 2.480 -0.793
C -1.739 2.278 1.225
C 0.836 -3.486 -1.234
C 1.231 3.033 -0.564
O -0.637 0.433 -0.589
C -0.633 -0.427 0.265
C 1.415 -2.375 -4.375
H 0.468 2.842 -1.318
C -1.468 -0.366 3.605
N -0.206 -1.695 0.123
N 1.705 -2.214 -5.485
O 1.252 1.819 1.494
N -1.053 -1.068 2.576
O 0.850 -4.393 -0.249
O -2.787 2.458 0.663
H -0.234 -2.296 0.934
C 0.486 -1.572 -2.284

Frequencies (harmonic, cm-1): 22, 26, 38, 52, 59, 81, 87, 95, 116, 133, 147, 154, 169, 195, 220, 252, 283, 302, 347, 351, 370, 411, 442, 460, 465, 496, 531, 554, 575, 580, 602, 619, 630, 664, 678, 694, 717, 753, 782, 816, 837, 853, 918, 925, 933, 973, 975, 984, 1046, 1063, 1138, 1169, 1179, 1198, 1215, 1228, 1237, 1241, 1292, 1305, 1313, 1344, 1398, 1404, 1425, 1458, 1471, 1483, 1502, 1505, 1549, 1571, 1624, 1692, 1764, 1784, 1790, 2309, 3043, 3058, 3116, 3146, 3167, 3277, 3309, 3576, 3810
Zero-point energy: 135.2 kcal/mol
Entropy at 298.15 K (vibrations below 60 cm^-1 counted as 60): 619.5 J/(mol K)
Rotational constants (GHz): 0.487, 0.175, 0.144

**CC(=O)Cc1cccc(-c2cccs2)c1, C13H12OS**

27
CC(=O)Cc1cccc(-c2cccs2)c1
C 2.158 -0.936 -0.336
H 5.275 -2.583 -0.413
H 0.515 2.999 -2.157
H -3.402 0.886 -0.716
H -2.897 1.231 2.991
C -1.012 1.735 -1.334
H -0.469 -1.278 0.099
H -3.909 1.848 1.664
C 2.167 -1.888 0.652
H -2.167 2.070 1.594
C 1.078 -0.010 -0.690
C -0.245 -0.334 -0.382
C 0.301 2.065 -1.658
H -2.954 -0.833 -0.719
C -2.953 1.388 1.919
C -1.291 0.530 -0.695
H 3.584 -3.402 1.424
H -1.819 2.410 -1.586
C -2.825 0.075 1.193
O -2.785 -0.987 1.774
H 1.337 -2.046 1.323
C 1.340 1.203 -1.336
C -2.704 0.148 -0.319
C 4.283 -2.208 -0.232
C 3.384 -2.616 0.712
H 2.359 1.476 -1.575
S 3.653 -0.943 -1.196

Frequencies (harmonic, cm-1): 25, 33, 41, 77, 100, 121, 128, 224, 256, 266, 335, 374, 403, 446, 473, 495, 539, 560, 597, 628, 651, 700, 707, 712, 762, 789, 819, 839, 849, 877, 899, 916, 919, 923, 992, 1009, 1018, 1039, 1052, 1076, 1100, 1114, 1162, 1189, 1198, 1245, 1263, 1290, 1302, 1330, 1349, 1390, 1395, 1463, 1471, 1477, 1481, 1487, 1520, 1575, 1632, 1650, 1772, 3041, 3058, 3111, 3121, 3165, 3175, 3181, 3182, 3202, 3212, 3226, 3256
Zero-point energy: 133.6 kcal/mol
Entropy at 298.15 K (vibrations below 60 cm^-1 counted as 60): 494.8 J/(mol K)
Rotational constants (GHz): 1.034, 0.301, 0.246